Calculated conformers (gas phase, atoms numbered as in the SMILES, hydrogens last, machine-learned potential, ±0.004 eV)

NC[C@@H](N)C(=O)OCBr:

conformer,shape,relative energy (eV)
1,H10-N1-C2-C3 -161°; N1-C2-C3-N4 -179°; C2-C3-N4-H15 -176°; C2-C3-C5-O6 -23°; C3-C5-O7-C8 172°,0.000
2,H10-N1-C2-C3 -66°; N1-C2-C3-N4 -62°; C2-C3-N4-H15 79°; C2-C3-C5-O6 -101°; C3-C5-O7-C8 -169°,0.017
3,H10-N1-C2-C3 165°; N1-C2-C3-N4 -54°; C2-C3-N4-H15 -70°; C2-C3-C5-O6 81°; C3-C5-O7-C8 171°,0.054
4,H10-N1-C2-C3 158°; N1-C2-C3-N4 -62°; C2-C3-N4-H15 170°; C2-C3-C5-O6 11°; C3-C5-O7-C8 179°,0.065
5,H10-N1-C2-C3 -48°; N1-C2-C3-N4 60°; C2-C3-N4-H15 -167°; C2-C3-C5-O6 -103°; C3-C5-O7-C8 -176°,0.073

NC[C@@H](N)C(=O)OCC(N)=O:

conformer,shape,relative energy (eV)
1,H12-N1-C2-C3 56°; N1-C2-C3-N4 -65°; C2-C3-N4-H17 -93°; C2-C3-C5-O6 -133°; C3-C5-O7-C8 -177°; hydrogen bond N10-H···N1 2.09 Å,0.000
2,H12-N1-C2-C3 165°; N1-C2-C3-N4 -49°; C2-C3-N4-H17 27°; C2-C3-C5-O6 -17°; C3-C5-O7-C8 161°; hydrogen bond N4-H···N1 2.27 Å; hydrogen bond N10-H···N4 2.21 Å,0.118
3,H12-N1-C2-C3 77°; N1-C2-C3-N4 60°; C2-C3-N4-H17 -41°; C2-C3-C5-O6 7°; C3-C5-O7-C8 162°; hydrogen bond N10-H···N4 2.25 Å,0.174